# Conformers, calculated (isolated molecules, atoms numbered as in the SMILES, hydrogens last, from a machine-learned potential, ±0.1 kcal/mol)

## CC(C)[C@H]1C[C@@H](C#N)C(=O)O1

| conformer | shape | relative energy (kcal/mol) |
| --- | --- | --- |
| 1 | C1-C2-C4-C5 -176° | 0.00 |
| 2 | C1-C2-C4-C5 -61° | 0.69 |
| 3 | C1-C2-C4-C5 174° | 0.86 |
| 4 | C1-C2-C4-C5 68° | 0.92 |
| 5 | C1-C2-C4-C5 177° | 1.60 |

## CC(C)[C@H]1C[C@H](C(=O)O)C(=O)O1

| conformer | shape | relative energy (kcal/mol) |
| --- | --- | --- |
| 1 | C1-C2-C4-C5 -53°; C5-C6-C7-O8 26°; C6-C7-O9-H24 12°; hydrogen bond O9-H···O11 1.83 Å | 0.00 |
| 2 | C1-C2-C4-C5 69°; C5-C6-C7-O8 28°; C6-C7-O9-H24 12°; hydrogen bond O9-H···O11 1.83 Å | 0.09 |
| 3 | C1-C2-C4-C5 61°; C5-C6-C7-O8 18°; C6-C7-O9-H24 10°; hydrogen bond O9-H···O11 1.98 Å | 0.31 |
| 4 | C1-C2-C4-C5 61°; C5-C6-C7-O8 120°; C6-C7-O9-H24 -179° | 1.70 |

## CC(C)[C@H]1C[C@@H](C(=O)O)C(=O)O1

| conformer | shape | relative energy (kcal/mol) |
| --- | --- | --- |
| 1 | C1-C2-C4-C5 60°; C5-C6-C7-O8 -29°; C6-C7-O9-H24 -12°; hydrogen bond O9-H···O11 1.82 Å | 0.00 |
| 2 | C1-C2-C4-C5 -61°; C5-C6-C7-O8 -28°; C6-C7-O9-H24 -12°; hydrogen bond O9-H···O11 1.83 Å | 0.67 |
| 3 | C1-C2-C4-C5 -62°; C5-C6-C7-O8 -28°; C6-C7-O9-H24 -12°; hydrogen bond O9-H···O11 1.82 Å | 0.87 |
| 4 | C1-C2-C4-C5 70°; C5-C6-C7-O8 -21°; C6-C7-O9-H24 -11°; hydrogen bond O9-H···O11 1.88 Å | 1.05 |
| 5 | C1-C2-C4-C5 -176°; C5-C6-C7-O8 -126°; C6-C7-O9-H24 177° | 2.38 |